## Computed isomers (gas phase, 298.15 K, ±0.3 kcal/mol)

### C5H13N3O

isomer: relative enthalpy (kcal/mol)
- CN(CCN)C(=O)CN: 12.7
- NCCNC(=O)CCN: 4.0
- CN(C)C/C(CN)=N/O: 60.7
- CN(CN)C(=O)CCN: 9.2
- CN(C)CC(=O)NCN: 12.0
- CN(C)C[C@H](N)C(N)=O: 7.5
- CN(C)/C(CCN)=N/O: 56.1
- CC(=O)NC[C@H](N)CN: 0.0

### C13H17NO2

- C=CO[C@H](/C=C\c1ccc(N)cc1)CCO: 0.8
- C=CO[C@H](/C=C/c1ccc(N)cc1)CCO: 0.0

### C8H10O3

- O=C/C=C(/CC(=O)O)C1CC1: 2.0
- O=C/C=C(\CC(=O)O)C1CC1: 0.0

### C6H11BrO2

- C=CC[C@H](O)[C@H](O)CBr: 31.5
- O=C(O)CCCCCBr: 0.0
- C=CC[C@](O)(CBr)OC: 35.8